**Computed effects of one substituent (isolated molecules, 298.15 K, ±0.5 kcal/mol)**

**Bond dissociation enthalpy**

| substituent | molecule | product | bond dissociation enthalpy (kcal/mol) |
| --- | --- | --- | --- |
| dimethylamino | CCNC(=O)NCN(C)C | CCNC(=O)N[CH]N(C)C + [H] | 92.8 |
| bromo | CCNC(=O)NCBr | CCNC(=O)N[CH]Br + [H] | 96.6 |
| methylthio | CCNC(=O)NCSC | CCNC(=O)N[CH]SC + [H] | 92.3 |
| vinyl | C=CCNC(=O)NCC | C=C[CH]NC(=O)NCC + [H] | 79.4 |
| aminomethyl | CCNC(=O)NCCN | CCNC(=O)N[CH]CN + [H] | 92.4 |
| tert-butyl | CCNC(=O)NCC(C)(C)C | CCNC(=O)N[CH]C(C)(C)C + [H] | 94.4 |
| hydroxy | CCNC(=O)NCO | CCNC(=O)N[CH]O + [H] | 95.2 |
| methylsulfonyl | CCNC(=O)NCS(C)(=O)=O | CCNC(=O)N[CH]S(C)(=O)=O + [H] | 93.3 |
| formyl | CCNC(=O)NCC=O | CCNC(=O)N[CH]C=O + [H] | 78.1 |
| acetyl | CCNC(=O)NCC(C)=O | CCNC(=O)N[CH]C(C)=O + [H] | 79.3 |
| methoxycarbonyl | CCNC(=O)NCC(=O)OC | CCNC(=O)N[CH]C(=O)OC + [H] | 83.0 |
| benzyl | CCNC(=O)NCCc1ccccc1 | CCNC(=O)N[CH]Cc1ccccc1 + [H] | 94.4 |
| ethyl | CCCNC(=O)NCC | CC[CH]NC(=O)NCC + [H] | 93.8 |
| phenyl | CCNC(=O)NCc1ccccc1 | CCNC(=O)N[CH]c1ccccc1 + [H] | 82.5 |
| ethynyl | C#CCNC(=O)NCC | C#C[CH]NC(=O)NCC + [H] | 82.4 |
| methoxy | CCNC(=O)NCOC | CCNC(=O)N[CH]OC + [H] | 96.8 |
| acetamido | CCNC(=O)NCNC(C)=O | CCNC(=O)N[CH]NC(C)=O + [H] | 94.6 |
| isopropyl | CCNC(=O)NCC(C)C | CCNC(=O)N[CH]C(C)C + [H] | 93.3 |
| H | CCNC(=O)NC | [CH2]NC(=O)NCC + [H] | 93.5 |
| nitro | CCNC(=O)NC[N+](=O)[O-] | CCNC(=O)N[CH][N+](=O)[O-] + [H] | 87.2 |

**Deprotonation enthalpy**

| substituent | molecule | product | deprotonation enthalpy (kcal/mol) |
| --- | --- | --- | --- |
| H | CC(N)(O)c1ccc(N)cc1 | CC([NH-])(O)c1ccc(N)cc1 | 379.3 |
| hydroxy | Nc1ccc(C(N)(O)CO)cc1 | [NH-]C(O)(CO)c1ccc(N)cc1 | 369.6 |
| formyl | Nc1ccc(C(N)(O)CC=O)cc1 | [NH-]C(O)(CC=O)c1ccc(N)cc1 | 372.3 |
| fluoro | Nc1ccc(C(N)(O)CF)cc1 | [NH-]C(O)(CF)c1ccc(N)cc1 | 376.1 |
| 2-thienyl | Nc1ccc(C(N)(O)Cc2cccs2)cc1 | [NH-]C(O)(Cc1cccs1)c1ccc(N)cc1 | 372.5 |
| aminomethyl | NCCC(N)(O)c1ccc(N)cc1 | [NH-]C(O)(CCN)c1ccc(N)cc1 | 378.9 |

**Proton affinity**

| substituent | molecule | product | proton affinity (kcal/mol) |
| --- | --- | --- | --- |
| cyano | CS(=O)(=O)CC(=O)NCC#N | CS(=O)(=O)CC(=[OH+])NCC#N | 198.8 |
| isopropyl | CC(C)CNC(=O)CS(C)(=O)=O | CC(C)CNC(=[OH+])CS(C)(=O)=O | 212.5 |
| vinyl | C=CCNC(=O)CS(C)(=O)=O | C=CCNC(=[OH+])CS(C)(=O)=O | 210.8 |
| methyl | CCNC(=O)CS(C)(=O)=O | CCNC(=[OH+])CS(C)(=O)=O | 211.5 |
| cyclopropyl | CS(=O)(=O)CC(=O)NCC1CC1 | CS(=O)(=O)CC(=[OH+])NCC1CC1 | 212.8 |
| trifluoromethyl | CS(=O)(=O)CC(=O)NCC(F)(F)F | CS(=O)(=O)CC(=[OH+])NCC(F)(F)F | 202.1 |
| fluoro | CS(=O)(=O)CC(=O)NCF | CS(=O)(=O)CC(=[OH+])NCF | 201.2 |
| methoxycarbonyl | COC(=O)CNC(=O)CS(C)(=O)=O | COC(=O)CNC(=[OH+])CS(C)(=O)=O | 211.8 |
| nitro | CS(=O)(=O)CC(=O)NC[N+](=O)[O-] | CS(=O)(=O)CC(=[OH+])NC[N+](=O)[O-] | 196.1 |
| acetyl | CC(=O)CNC(=O)CS(C)(=O)=O | CC(=O)CNC(=[OH+])CS(C)(=O)=O | 211.3 |
| ethyl | CCCNC(=O)CS(C)(=O)=O | CCCNC(=[OH+])CS(C)(=O)=O | 211.8 |
| hydroxy | CS(=O)(=O)CC(=O)NCO | CS(=O)(=O)CC(=[OH+])NCO | 206.3 |
| chloro | CS(=O)(=O)CC(=O)NCCl | CS(=O)(=O)CC(=[OH+])NCCl | 203.4 |
| hydroxymethyl | CS(=O)(=O)CC(=O)NCCO | CS(=O)(=O)CC(=[OH+])NCCO | 215.3 |
| carboxy | CS(=O)(=O)CC(=O)NCC(=O)O | CS(=O)(=O)CC(=[OH+])NCC(=O)O | 209.5 |
| methylsulfonyl | CS(=O)(=O)CNC(=O)CS(C)(=O)=O | CS(=O)(=O)CNC(=[OH+])CS(C)(=O)=O | 204.0 |
| benzyl | CS(=O)(=O)CC(=O)NCCc1ccccc1 | CS(=O)(=O)CC(=[OH+])NCCc1ccccc1 | 214.4 |
| phenyl | CS(=O)(=O)CC(=O)NCc1ccccc1 | CS(=O)(=O)CC(=[OH+])NCc1ccccc1 | 211.7 |
| tert-butyl | CC(C)(C)CNC(=O)CS(C)(=O)=O | CC(C)(C)CNC(=[OH+])CS(C)(=O)=O | 212.9 |
| acetoxy | CC(=O)OCNC(=O)CS(C)(=O)=O | CC(=O)OCNC(=[OH+])CS(C)(=O)=O | 213.0 |